Effects of one substituent (computed, isolated molecules, 298.15 K, machine-learned potential, ±2 kJ/mol):

**Oxidation of the C(=O)-H group with hydrogen peroxide with OO**

substituent,molecule,product,reaction enthalpy (kJ/mol)
2-thienyl,O=CCCCc1cccs1,O=C(O)CCCc1cccs1 + O,-371.3
trifluoromethoxy,O=CCCCOC(F)(F)F,O=C(O)CCCOC(F)(F)F + O,-371.3
trifluoromethyl,O=CCCCC(F)(F)F,O=C(O)CCCC(F)(F)F + O,-371.7
hydroxymethyl,O=CCCCCO,O=C(O)CCCCO + O,-379.5
hydroxy,O=CCCCO,O=C(O)CCCO + O,-373.1

**Proton affinity**

substituent,molecule,product,proton affinity (kJ/mol)
methylsulfonyl,CS(=O)(=O)CNc1cccc(F)c1,CS(=O)(=O)C[NH2+]c1cccc(F)c1,863.1
methoxy,COCNc1cccc(F)c1,COC[NH2+]c1cccc(F)c1,889.8
acetamido,CC(=O)NCNc1cccc(F)c1,CC(=O)NC[NH2+]c1cccc(F)c1,918.1
mercapto,Fc1cccc(NCS)c1,Fc1cccc([NH2+]CS)c1,880.4
carbamoyl,NC(=O)CNc1cccc(F)c1,NC(=O)C[NH2+]c1cccc(F)c1,909.3